Relaxed molecules: calculated positions (Å); atoms in no particular order

atom	x (Å)	y (Å)	z (Å)
H1	1.814	-0.681	-2.605
C2	-4.019	1.225	1.383
H3	-0.524	-0.323	-1.975
C4	-0.038	0.516	-0.048
H5	-3.145	1.262	3.339
C6	2.934	-1.581	0.144
H7	1.189	-2.235	-0.861
C8	0.206	0.369	-1.549
H9	0.127	1.313	-2.084
C10	-3.808	1.082	0.020
C11	-2.962	1.147	2.281
H12	-4.639	1.153	-0.664
C13	-2.516	0.853	-0.445
H14	-2.362	0.751	-1.509
C15	1.605	-0.250	-1.629
O16	0.414	-1.238	1.601
C17	4.205	-1.416	-0.555
H18	2.359	0.510	-1.418
O19	3.766	-0.449	0.406
H20	5.062	-2.002	-0.251
Cl21	-5.622	1.514	1.972
C22	-1.439	0.766	0.433
C23	1.612	-1.288	-0.509
H24	0.609	1.327	0.315
C25	-1.680	0.920	1.801
C26	0.619	-0.745	0.523
H27	2.884	-2.283	0.968
H28	4.205	-1.067	-1.580
H29	-0.858	0.851	2.498

Bonds of each atom but hydrogen, with their lengths:
C2: C10 1.387, C11 1.389, Cl21 1.732
C4: C8 1.528, C22 1.502, H24 1.099, C26 1.532
C6: C17 1.460, O19 1.429, C23 1.503, H27 1.084
C8: H3 1.092, C4 1.528, H9 1.088, C15 1.532
C10: C2 1.387, H12 1.079, C13 1.392
C11: C2 1.389, H5 1.080, C25 1.388
C13: C10 1.392, H14 1.080, C22 1.392
C15: H1 1.087, C8 1.532, H18 1.091, C23 1.527
O16: C26 1.203
C17: C6 1.460, O19 1.432, H20 1.082, H28 1.083
O19: C6 1.429, C17 1.432
Cl21: C2 1.732
C22: C4 1.502, C13 1.392, C25 1.398
C23: C6 1.503, H7 1.095, C15 1.527, C26 1.532
C25: C11 1.388, C22 1.398, H29 1.080
C26: C4 1.532, O16 1.203, C23 1.532

Double bond: O16=C26
Aromatic bonds: C2:C10, C2:C11, C10:C13, C11:C25, C13:C22, C22:C25

C4 [C@H]: H24, C22, C8 anticlockwise seen from C26

SMILES: O=C1[C@H](c2ccc(Cl)cc2)CC[C@H]1[C@H]1CO1

Atoms in the order of the SMILES: O16, C26, C4, C22, C13, C10, C2, Cl21, C11, C25, C8, C15, C23, C6, C17, O19


atom	x (Å)	y (Å)	z (Å)
C1	-0.220	1.311	-2.066
N2	-3.943	3.677	-4.019
C3	0.387	-2.705	3.340
H4	1.495	-0.820	-1.215
H5	3.373	-1.259	0.426
O6	0.898	-2.865	0.333
C7	-1.876	1.384	-0.311
H8	-2.164	1.128	0.698
C9	-0.614	0.994	-0.766
C10	-1.075	2.009	-2.907
O11	-0.103	-0.024	1.296
H12	0.373	-3.071	4.363
S13	2.053	-3.006	2.718
C14	1.647	-2.277	1.063
C15	0.270	0.233	0.169
C16	2.365	-0.994	0.753
C17	1.632	-0.213	-0.319
C18	-3.224	3.104	-3.316
C19	-2.736	2.078	-1.143
H20	0.191	-1.635	3.303
H21	-0.777	2.257	-3.915
H22	2.206	0.668	-0.611
O23	2.974	-2.072	3.407
H24	0.752	1.016	-2.433
H25	2.482	-0.432	1.679
C26	-2.334	2.391	-2.445
H27	-0.314	-3.257	2.720
H28	-3.714	2.380	-0.798

Bonds of each atom but hydrogen, with their lengths:
C1: C9 1.395, C10 1.388, H24 1.080
N2: C18 1.157
C3: H12 1.087, S13 1.804, H20 1.088, H27 1.087
O6: C14 1.200
C7: H8 1.080, C9 1.397, C19 1.383
C9: C1 1.395, C7 1.397, C15 1.495
C10: C1 1.388, H21 1.080, C26 1.394
O11: C15 1.215
S13: C3 1.804, C14 1.853, O23 1.482
C14: O6 1.200, S13 1.853, C16 1.503
C15: C9 1.495, O11 1.215, C17 1.514
C16: H5 1.092, C14 1.503, C17 1.515, H25 1.089
C17: H4 1.091, C15 1.514, C16 1.515, H22 1.091
C18: N2 1.157, C26 1.435
C19: C7 1.383, C26 1.398, H28 1.080
O23: S13 1.482
C26: C10 1.394, C18 1.435, C19 1.398

Double bonds: O6=C14, O11=C15, S13=O23
Triple bond: N2#C18
Aromatic bonds: C1:C9, C1:C10, C7:C9, C7:C19, C10:C26, C19:C26

SMILES: C[S@](=O)C(=O)CCC(=O)c1ccc(C#N)cc1

Atoms in the order of the SMILES: C3, S13, O23, C14, O6, C16, C17, C15, O11, C9, C1, C10, C26, C18, N2, C19, C7


atom	x (Å)	y (Å)	z (Å)
H1	0.444	-2.395	-2.183
H2	-1.849	-1.160	0.903
O3	-0.143	2.560	2.029
N4	0.766	1.903	2.515
H5	0.457	-1.620	0.204
O6	1.578	2.321	3.324
H7	0.944	1.374	0.126
C8	1.131	0.395	0.569
C9	-0.450	-0.260	2.337
H10	-0.259	-1.581	-4.590
S11	-0.869	0.948	-2.109
C12	-0.854	0.283	-3.688
C13	-0.193	-0.485	-1.426
H14	-1.217	0.863	-4.519
H15	-1.061	0.251	3.078
C16	0.882	0.470	2.085
C17	-1.107	-0.366	0.965
H18	2.151	0.105	0.333
C19	0.025	-1.423	-2.397
C20	-0.353	-0.985	-3.697
H21	1.700	0.081	2.680
H22	-0.220	-1.254	2.719
H23	-1.589	0.578	0.704
C24	0.088	-0.604	0.035

Bonds of each atom but hydrogen, with their lengths:
O3: N4 1.222
N4: O3 1.222, O6 1.220, C16 1.501
O6: N4 1.220
C8: H7 1.091, C16 1.538, H18 1.086, C24 1.540
C9: H15 1.088, C16 1.540, C17 1.525, H22 1.089
S11: C12 1.713, C13 1.725
C12: S11 1.713, H14 1.076, C20 1.363
C13: S11 1.725, C19 1.368, C24 1.493
C16: N4 1.501, C8 1.538, C9 1.540, H21 1.084
C17: H2 1.089, C9 1.525, H23 1.092, C24 1.533
C19: H1 1.080, C13 1.368, C20 1.423
C20: H10 1.078, C12 1.363, C19 1.423
C24: H5 1.094, C8 1.540, C13 1.493, C17 1.533

Double bond: O3=N4
Aromatic bonds: S11:C12, S11:C13, C12:C20, C13:C19, C19:C20

C24 [C@@H]: H5, C13, C8 clockwise seen from C17

SMILES: O=[N+]([O-])[C@H]1CC[C@@H](c2cccs2)C1

Atoms in the order of the SMILES: O3, N4, O6, C16, C9, C17, C24, C13, C19, C20, C12, S11, C8